Calculated isomers (isolated molecules, 298.15 K)

C9H12O2S (±0.5 kcal/mol):

| isomer | enthalpy above the lowest of these (kcal/mol) |
| --- | --- |
| C=C[C@H](S/C=C/[C@@H]1CO1)[C@H]1CO1 | 63.2 |
| C=C/C=C/S[C@H](C=C)CC(=O)O | 0.0 |

C14H18N2O3 (±0.3 kcal/mol):

| isomer | enthalpy above the lowest of these (kcal/mol) |
| --- | --- |
| O=C(O[C@H]1CNC[C@@H]2COCC[C@@H]21)c1cccnc1 | 5.8 |
| O=C(O[C@H]1CNC[C@@H]2COCC[C@H]21)c1cccnc1 | 5.2 |
| O=C(O[C@H]1CNC[C@H]2COCC[C@H]21)c1cccnc1 | 1.9 |
| O=C(O[C@H]1CNC[C@H]2COCC[C@@H]21)c1cccnc1 | 0.0 |

C4H6ClF3O (±0.4 kcal/mol):

| isomer | enthalpy above the lowest of these (kcal/mol) |
| --- | --- |
| FC(F)(F)COCCCl | 13.0 |
| CO[C@H](Cl)CC(F)(F)F | 6.9 |
| FC(F)(F)OCCCCl | 0.0 |

C11H16N2OS (±0.7 kcal/mol):

| isomer | enthalpy above the lowest of these (kcal/mol) |
| --- | --- |
| C[C@H](c1ccn(/C=N/O)c1)[C@H]1CCCS1 | 58.9 |
| C(=C\[C@H]1CCCNCOC1)/c1cncs1 | 49.6 |
| c1nsnc1CCC[C@H]1[C@@H]2CCOC[C@H]12 | 48.6 |
| C[C@H](CCC(=O)c1cnsn1)C1CCC1 | 39.4 |
| OC[C@]12CCNC[C@H]1c1nscc1CC2 | 20.5 |
| CC(=O)N[C@H]1SC[C@]2(C#N)CCCC[C@@H]12 | 0.0 |

C9H13FN4O3S (±0.8 kcal/mol):

| isomer | enthalpy above the lowest of these (kcal/mol) |
| --- | --- |
| C=Cc1ccc([C@](F)(/C=N/O)S(N)(=O)=O)n1CN | 35.6 |
| CNNc1ncc(/C(F)=N\OCCOC(C)=O)s1 | 34.0 |
| COC(=O)N(N)c1nsc2c1[C@H](F)[C@H](N)CCO2 | 0.0 |

C3H6BrNO3S (±0.4 kcal/mol):

| isomer | enthalpy above the lowest of these (kcal/mol) |
| --- | --- |
| CS(=O)(=O)[C@H](CBr)N=O | 51.0 |
| O=CCS(=O)(=O)NCBr | 0.0 |